Tautomeric equilibria (computed, isolated molecules, 298.15 K, machine-learned potential, ±0.4 kcal/mol):

tautomer A	tautomer B	ΔH (A to B) (kcal/mol)	ΔG (A to B) (kcal/mol)	B at equilibrium (%)
C=CC(F)OC(=C)O	C=CC(F)OC(C)=O	-25.2	-25.9	>99